## Conformers, calculated (gas phase, atoms numbered as in the SMILES, hydrogens last, ±0.4 kJ/mol)

### CC(=O)N/C(C)=C/OC(F)(F)F

conformer,shape,ΔE (kJ/mol)
1,C1-C2-N4-C5 -177°; C2-N4-C5-C6 178°; C5-C7-O8-C9 -174°; C7-O8-C9-F10 60°,0.0
2,C1-C2-N4-C5 -179°; C2-N4-C5-C6 36°; C5-C7-O8-C9 -133°; C7-O8-C9-F10 62°,9.7
3,C1-C2-N4-C5 2°; C2-N4-C5-C6 -135°; C5-C7-O8-C9 120°; C7-O8-C9-F10 -63°,13.8
4,C1-C2-N4-C5 0°; C2-N4-C5-C6 0°; C5-C7-O8-C9 -175°; C7-O8-C9-F10 180°,27.0

### COc1cncnc1C(=O)Cc1ccccc1

conformer,shape,ΔE (kJ/mol)
1,C1-O2-C3-C4 149°; N7-C8-C9-O10 137°; C8-C9-C11-C12 -76°; C9-C11-C12-C13 -85°,0.0
2,C1-O2-C3-C4 1°; N7-C8-C9-O10 136°; C8-C9-C11-C12 -65°; C9-C11-C12-C13 105°,0.1
3,C1-O2-C3-C4 -1°; N7-C8-C9-O10 -138°; C8-C9-C11-C12 64°; C9-C11-C12-C13 71°,0.1
4,C1-O2-C3-C4 1°; N7-C8-C9-O10 141°; C8-C9-C11-C12 -65°; C9-C11-C12-C13 105°,0.1
5,C1-O2-C3-C4 -1°; N7-C8-C9-O10 -135°; C8-C9-C11-C12 64°; C9-C11-C12-C13 65°,0.3

### C=C[C@@H](COC)OC(=O)Cc1ccc(Cl)cc1

conformer,shape,ΔE (kJ/mol)
1,C1-C2-C3-C4 115°; C2-C3-C4-O5 177°; C3-C4-O5-C6 78°; C2-C3-O7-C8 144°; C3-O7-C8-O9 -7°,0.0
2,C1-C2-C3-C4 115°; C2-C3-C4-O5 177°; C3-C4-O5-C6 77°; C2-C3-O7-C8 138°; C3-O7-C8-O9 -2°,0.9
3,C1-C2-C3-C4 128°; C2-C3-C4-O5 53°; C3-C4-O5-C6 -180°; C2-C3-O7-C8 83°; C3-O7-C8-O9 8°,1.4
4,C1-C2-C3-C4 114°; C2-C3-C4-O5 176°; C3-C4-O5-C6 77°; C2-C3-O7-C8 141°; C3-O7-C8-O9 -7°,2.4
5,C1-C2-C3-C4 -121°; C2-C3-C4-O5 -62°; C3-C4-O5-C6 -177°; C2-C3-O7-C8 154°; C3-O7-C8-O9 1°,5.1

### CN(C)C[C@@H](C#N)c1ccncc1

conformer,shape,ΔE (kJ/mol)
1,C1-N2-C4-C5 76°; N2-C4-C5-C6 61°; C4-C5-C8-C9 -97°,0.0
2,C1-N2-C4-C5 122°; N2-C4-C5-C6 -62°; C4-C5-C8-C9 85°,2.0
3,C1-N2-C4-C5 -65°; N2-C4-C5-C6 77°; C4-C5-C8-C9 79°,3.4
4,C1-N2-C4-C5 -161°; N2-C4-C5-C6 -78°; C4-C5-C8-C9 -105°,4.9
5,C1-N2-C4-C5 173°; N2-C4-C5-C6 -178°; C4-C5-C8-C9 -27°,6.2